## Calculated enthalpies of homolysis (gas phase, 298.15 K, from a machine-learned potential, ±2 kJ/mol)

### O=C(CO)CC(=O)CF

bond: radicals formed, enthalpy of homolysis (kJ/mol)
C-C: [CH2]C(=O)CO + O=[C]CF, 327
C-C: O=[C]CO + [CH2]C(=O)CF, 329
C-H: O=C([CH]O)CC(=O)CF + [H], 338
C-C: O=[C]CC(=O)CF + [CH2]O, 347
C-C: O=[C]CC(=O)CO + [CH2]F, 354
C-O: [CH2]C(=O)CC(=O)CF + [OH], 375
C-H: O=C([CH]F)CC(=O)CO + [H], 383
C-H: O=C([CH]C(=O)CF)CO + [H], 385
C-F: [CH2]C(=O)CC(=O)CO + [F], 436
O-H: [O]CC(=O)CC(=O)CF + [H], 448

### O=C(CO)CC(=O)OC(F)(F)F

C-C: O=[C]CO + [CH2]C(=O)OC(F)(F)F, 330
C-H: O=C([CH]O)CC(=O)OC(F)(F)F + [H], 335
C-C: O=[C]CC(=O)OC(F)(F)F + [CH2]O, 346
C-C: [CH2]C(=O)CO + O=[C]OC(F)(F)F, 352
C-O: [CH2]C(=O)CC(=O)OC(F)(F)F + [OH], 373
C-H: O=C([CH]C(=O)OC(F)(F)F)CO + [H], 386
C-O: [O]C(=O)CC(=O)CO + F[C](F)F, 415
C-O: O=[C]CC(=O)CO + [O]C(F)(F)F, 428
O-H: [O]CC(=O)CC(=O)OC(F)(F)F + [H], 445
C-F: O=C(CO)CC(=O)O[C](F)F + [F], 532

### O=C(Cl)CC(=O)C(F)(F)F

C-C: O=[C]Cl + [CH2]C(=O)C(F)(F)F, 313
C-C: [CH2]C(=O)Cl + O=[C]C(F)(F)F, 328
C-Cl: O=[C]CC(=O)C(F)(F)F + [Cl], 346
C-C: O=[C]CC(=O)Cl + F[C](F)F, 348
C-H: O=C(Cl)[CH]C(=O)C(F)(F)F + [H], 397
C-F: O=C(Cl)CC(=O)[C](F)F + [F], 482

### O=C(Cl)CC(=O)C1CC1

C-C: [CH2]C(=O)Cl + O=[C]C1CC1, 324
C-C: O=[C]Cl + [CH2]C(=O)C1CC1, 328
C-Cl: O=[C]CC(=O)C1CC1 + [Cl], 348
C-H: O=C(Cl)[CH]C(=O)C1CC1 + [H], 387
C-C: O=[C]CC(=O)Cl + [CH]1CC1, 407
C-H: O=C(Cl)CC(=O)[C]1CC1 + [H], 437
C-H: O=C(Cl)CC(=O)C1[CH]C1 + [H], 459

### O=C(Cl)CC(=O)c1cccs1

C-C: [CH2]C(=O)Cl + O=[C]c1cccs1, 322
C-C: O=[C]Cl + [CH2]C(=O)c1cccs1, 328
C-Cl: O=[C]CC(=O)c1cccs1 + [Cl], 350
C-H: O=C(Cl)[CH]C(=O)c1cccs1 + [H], 398
C-C: O=[C]CC(=O)Cl + [c]1cccs1, 442
C-H: O=C(Cl)CC(=O)c1[c]ccs1 + [H], 484
C-H: O=C(Cl)CC(=O)c1c[c]cs1 + [H], 486
C-H: O=C(Cl)CC(=O)c1cc[c]s1 + [H], 492

### O=C(O)CC(=O)C1CC1

C-C: [CH2]C(=O)O + O=[C]C1CC1, 334
C-C: O=[C]O + [CH2]C(=O)C1CC1, 360
C-H: O=C(O)[CH]C(=O)C1CC1 + [H], 382
C-C: O=[C]CC(=O)O + [CH]1CC1, 409
C-H: O=C(O)CC(=O)[C]1CC1 + [H], 442
C-H: O=C(O)CC(=O)C1[CH]C1 + [H], 460
C-O: O=[C]CC(=O)C1CC1 + [OH], 460
O-H: [O]C(=O)CC(=O)C1CC1 + [H], 465

### O=C(O)CC(=O)CC(=O)CCl

C-Cl: [CH2]C(=O)CC(=O)CC(=O)O + [Cl], 317
C-C: [CH2]C(=O)CC(=O)O + O=[C]CCl, 325
C-C: O=[C]CC(=O)O + [CH2]C(=O)CCl, 328
C-C: [CH2]C(=O)O + O=[C]CC(=O)CCl, 331
C-C: O=[C]CC(=O)CC(=O)O + [CH2]Cl, 336
C-C: O=[C]O + [CH2]C(=O)CC(=O)CCl, 359
C-H: O=C(O)CC(=O)CC(=O)[CH]Cl + [H], 376
C-H: O=C(O)[CH]C(=O)CC(=O)CCl + [H], 383
C-H: O=C(O)CC(=O)[CH]C(=O)CCl + [H], 385
C-O: O=[C]CC(=O)CC(=O)CCl + [OH], 456
O-H: [O]C(=O)CC(=O)CC(=O)CCl + [H], 466

### O=C(O)CC(=O)Cl

C-C: [CH2]C(=O)O + O=[C]Cl, 329
C-Cl: O=[C]CC(=O)O + [Cl], 348
C-C: O=[C]O + [CH2]C(=O)Cl, 352
C-H: O=C(O)[CH]C(=O)Cl + [H], 394
C-O: O=[C]CC(=O)Cl + [OH], 457
O-H: [O]C(=O)CC(=O)Cl + [H], 466